Geometry (computed, isolated molecules, Å, at the energy minimum):

31
C12H13BN2O3
B 0.6620 2.8287 1.7573
H 0.3061 4.5721 2.5534
C -2.3089 -1.9311 -2.5188
O -0.1053 3.7076 2.4859
C 0.6066 0.4668 0.6207
O 1.8114 3.3519 1.2417
H -0.2999 -1.4781 -5.0053
H -1.6515 -0.8783 3.4674
C 0.6784 -1.8496 -0.4379
C 0.2492 -0.8822 0.6402
H 1.1853 2.0148 -0.7759
H 0.6306 -2.8605 -0.0299
H 1.2531 0.4038 -1.4365
C -0.2133 -1.8122 -1.6528
H -0.9447 2.5013 3.5151
H 2.5056 0.9187 -0.3294
C 0.1844 1.3444 1.6515
N -1.9372 -1.7567 -3.7881
O -1.1556 1.5712 3.6707
C -0.5567 -1.3562 1.6779
H 2.3565 2.7144 0.7829
H 1.3471 -1.5255 -3.1189
H -3.3692 -2.0554 -2.3426
H -0.8438 -2.3991 1.6846
C -0.6252 -1.6159 -3.9820
C -1.0137 -0.5201 2.6728
N -1.5256 -1.9668 -1.4438
C 1.4318 0.9834 -0.5353
C 0.2874 -1.6386 -2.9387
C -0.6555 0.8264 2.6568
H 1.7105 -1.6789 -0.7432

Structure: Cc1c(Cc2ccncn2)ccc(O)c1B(O)O

39
C12H24N2O
C 0.1888 2.3037 2.0281
C 0.0782 0.5429 -0.8275
H -2.1276 -0.4059 0.6200
C -1.4950 -2.3588 1.2138
H 1.8879 1.6659 -0.7739
H -0.8523 1.1312 -0.8430
H -2.0623 -2.7831 0.3798
H -0.4656 -4.2261 1.5810
C 1.1401 1.3525 -0.0436
C -0.6879 -0.1566 2.1696
O 0.5091 0.3569 -2.1735
C -0.2217 -3.1797 1.3974
N 0.6751 2.5233 0.6775
H -1.3822 1.5709 3.2389
H -0.6869 1.8001 -3.0162
H 0.4057 0.3910 -4.7833
H 1.0328 1.9517 2.6284
H -0.8083 -1.3223 -1.1255
H 1.6666 0.7189 0.6687
C 0.9913 -1.7220 -0.0857
H 0.3284 -2.8241 2.2728
H -1.1739 -0.6349 3.0226
H 0.2367 -3.5481 -0.5441
N 0.6815 -3.1078 0.2533
H -0.0132 3.0257 0.1328
H 0.9086 2.3629 -2.5043
C 0.3732 1.5223 -2.9607
C -0.9921 1.3521 2.2422
C -0.2512 -0.8527 -0.3068
C -1.1869 -0.8860 0.9118
H -1.7951 1.6080 1.5443
C 0.9261 1.2352 -4.3354
H 0.3819 -0.3225 2.3187
H -2.1252 -2.4329 2.1036
H 1.9855 0.9945 -4.2753
H 1.5986 -1.3272 0.7320
H 0.8023 2.1037 -4.9808
H 1.6112 -1.7065 -0.9814
H -0.0823 3.2838 2.4238

Structure: CCO[C@@H]1CNCCC[C@@H]2CCNC[C@@H]21

39
C12H24N2O
C -1.0300 -0.8309 1.1218
H 2.2772 -0.9100 -3.5833
H 0.1204 3.4375 1.6300
H 1.9514 -2.3158 0.8636
H -1.9899 1.7438 -0.5905
H 3.0874 0.6586 -3.7053
H 1.5469 0.3853 -4.5325
C -0.5481 2.6875 1.2053
C 1.3729 0.6446 -2.4098
N 1.1135 -2.7708 0.5195
C -0.6628 0.1564 -1.2163
C -0.3662 -1.6942 2.1992
H -0.9769 2.1087 -1.9644
H 0.7957 0.0056 0.3560
C 0.5093 -1.9418 -0.5140
H -0.9339 1.9326 3.1404
C 0.1966 -2.9869 1.6281
H 0.7068 -3.5636 2.4000
H -2.1512 0.0707 2.6786
H -1.0977 -1.9180 2.9807
H -1.8621 -1.4169 0.7089
H 1.9319 0.4137 -1.4985
C 2.1186 0.1658 -3.6328
H -1.5464 3.1463 1.1294
H 0.2942 3.1773 -0.5654
C -0.6369 1.5163 2.1756
C -1.6355 0.4177 1.7803
C -0.0388 -0.5884 -0.0294
H 1.2423 -1.7913 -1.3022
O 0.1126 -0.0006 -2.4062
H -0.6257 -3.6050 1.2556
H 1.2471 1.7317 -2.4408
H 0.3604 1.0950 2.3153
N -0.0240 2.3362 -0.1090
H 0.4436 -1.1291 2.6722
H -0.3122 -2.5132 -0.9591
C -0.9732 1.6420 -0.9781
H -2.4152 0.8459 1.1497
H -1.6021 -0.3425 -1.4728

Structure: CCO[C@@H]1CNCCC[C@@H]2CCNC[C@H]21

39
C12H24N2O
C 2.0700 0.8498 0.6924
C 0.5765 -1.7510 -0.7466
H -2.7411 -0.5688 -3.8712
C -0.4520 0.2931 0.4186
H 0.7504 -1.9652 0.3064
H 3.6878 -0.9902 -1.7841
H -3.6607 0.8794 -3.4356
C 0.7697 0.3651 1.3476
H -0.7226 1.3309 0.1813
H -2.3716 1.3294 2.1090
H -1.2855 1.0755 -2.6779
C -0.1734 -0.4249 -0.9061
H 3.0531 -1.0862 0.7539
H -2.4026 1.0592 -1.3082
C 3.0059 -0.2165 0.0930
C -2.0081 0.4551 -2.1326
C 2.7404 -0.6855 -1.3384
C 0.3852 1.2283 2.5502
H 4.0079 0.2162 0.0899
C -3.1315 0.0138 -3.0395
H -1.1507 1.2971 4.0799
H 1.8508 1.6108 -0.0643
N 1.8555 -1.8430 -1.4421
C -0.8400 0.6537 3.2570
O -1.3620 -0.7013 -1.6411
H -1.3744 -1.3362 1.4893
C -1.6290 -0.3154 1.1861
H 1.6907 -2.0391 -2.4200
H -3.8393 -0.6036 -2.4895
H 0.1804 2.2513 2.2165
H -2.5064 -0.3888 0.5461
H 0.4384 0.2470 -1.5194
H 2.6414 1.3634 1.4695
H 1.2221 1.2790 3.2518
H 0.9566 -0.6393 1.7450
H -0.5710 -0.3139 3.6914
N -1.9882 0.4334 2.3855
H 2.3933 0.1818 -1.9190
H -0.0661 -2.5443 -1.1248

Structure: CCO[C@@H]1CNCCC[C@H]2CCNC[C@@H]21